**Tautomeric equilibria (computed, gas phase, 298.15 K, ±1.5 kJ/mol)**

tautomer A: tautomer B | ΔH (A to B) (kJ/mol) | ΔG (A to B) (kJ/mol)
Cc1cccc(C(=N)O)c1: Cc1cccc(C(N)=O)c1 | -47.4 | -48.7
Cc1cccc(C=C(O)O)c1: Cc1cccc(CC(=O)O)c1 | -88.3 | -88.9
C=C1C=CCC(=O)C1: Cc1cccc(O)c1 | -91.7 | -92.7
C=C1C=C(O)C=CC1: Cc1cccc(O)c1 | -125.2 | -126.9
CC1=CC(=O)C=CC1: Cc1cccc(O)c1 | -61.5 | -62.2
CC1=CC(=O)CC=C1: Cc1cccc(O)c1 | -67.7 | -66.5
CC1=CC(=S)CC=C1: Cc1cccc(S)c1 | -96.6 | -98.9
CC1=CC(=S)C=CC1: Cc1cccc(S)c1 | -82.8 | -86.8
C=C1CC=CC(=S)C1: Cc1cccc(S)c1 | -125.3 | -130.5
CC1=CC=CC(=S)C1: Cc1cccc(S)c1 | -96.6 | -99.3
FC1=CC(=S)CC=C1: Fc1cccc(S)c1 | -98.5 | -98.3
N#Cc1cccc(C(=N)O)c1: N#Cc1cccc(C(N)=O)c1 | -48.8 | -50.2